Vibrations, calculated (isolated molecules, harmonic)

COC(=O)C(CCCO)(OC)OC, C8H16O5:

Vibrational wavenumbers, cm⁻¹: 33, 53, 84, 106, 117, 130, 144, 160, 175, 183, 200, 225, 247, 296, 331, 339, 354, 374, 418, 470, 494, 556, 588, 690, 755, 807, 840, 863, 921, 968, 1020, 1041, 1060, 1092, 1126, 1130, 1161, 1179, 1185, 1188, 1192, 1212, 1226, 1230, 1244, 1261, 1304, 1350, 1389, 1397, 1407, 1464, 1472, 1476, 1479, 1482, 1488, 1496, 1503, 1506, 1507, 1512, 1515, 1527, 1806, 2990, 3031, 3032, 3052, 3054, 3068, 3077, 3091, 3102, 3110, 3131, 3149, 3151, 3157, 3187, 3754
Zero-point energy: 6.738 eV
Entropy at 298.15 K (vibrations below 60 cm^-1 counted as 60): 512.8 J/(mol K)
Rotational constants (GHz): 0.847, 0.750, 0.596

S/C(=N/c1nnns1)[C@H]1COC[C@H]2CCS[C@H]2C1, C10H14N4OS3:

Vibrational wavenumbers, cm⁻¹: 23, 37, 41, 80, 98, 118, 124, 146, 184, 205, 236, 280, 292, 312, 321, 340, 362, 377, 415, 493, 502, 522, 546, 585, 604, 637, 668, 674, 707, 717, 738, 780, 795, 834, 843, 906, 910, 927, 934, 939, 953, 1001, 1017, 1048, 1068, 1075, 1086, 1107, 1133, 1150, 1177, 1191, 1211, 1217, 1226, 1246, 1282, 1293, 1296, 1309, 1313, 1324, 1342, 1363, 1374, 1383, 1389, 1408, 1422, 1435, 1481, 1495, 1507, 1510, 1517, 1645, 2707, 3014, 3024, 3037, 3047, 3050, 3055, 3063, 3067, 3078, 3099, 3106, 3106, 3130
Zero-point energy: 6.685 eV
Entropy at 298.15 K (vibrations below 60 cm^-1 counted as 60): 549.1 J/(mol K)
Rotational constants (GHz): 0.506, 0.184, 0.170

COC(=O)CC(=O)/C=C/Cc1ccccc1, C13H14O3:

Vibrational wavenumbers, cm⁻¹: 12, 30, 39, 56, 63, 109, 145, 155, 163, 204, 219, 271, 287, 308, 380, 386, 411, 470, 510, 544, 551, 625, 628, 637, 712, 755, 762, 803, 826, 863, 880, 919, 926, 945, 972, 991, 1008, 1014, 1019, 1043, 1050, 1099, 1105, 1153, 1173, 1188, 1193, 1202, 1218, 1221, 1247, 1278, 1294, 1329, 1335, 1347, 1354, 1368, 1463, 1479, 1480, 1489, 1496, 1508, 1532, 1632, 1652, 1694, 1744, 1797, 3040, 3065, 3081, 3086, 3140, 3150, 3152, 3172, 3174, 3176, 3182, 3186, 3196, 3207
Zero-point energy: 6.619 eV
Entropy at 298.15 K (vibrations below 60 cm^-1 counted as 60): 528.9 J/(mol K)
Rotational constants (GHz): 0.840, 0.346, 0.282

c1ncc(/N=N/c2ccc3c(c2)[C@H]2CCC[C@H]2SCC3)[nH]1, C16H18N4S:

Vibrational wavenumbers, cm⁻¹: 28, 35, 55, 68, 97, 119, 137, 159, 172, 220, 249, 280, 298, 308, 322, 343, 363, 402, 447, 454, 487, 521, 551, 564, 587, 595, 610, 656, 677, 690, 694, 704, 736, 754, 801, 843, 846, 855, 870, 875, 898, 907, 925, 928, 942, 946, 968, 976, 981, 1013, 1018, 1032, 1034, 1049, 1091, 1100, 1123, 1143, 1145, 1171, 1182, 1204, 1208, 1220, 1243, 1256, 1265, 1269, 1291, 1300, 1310, 1315, 1320, 1330, 1343, 1351, 1353, 1364, 1370, 1374, 1435, 1443, 1476, 1483, 1490, 1498, 1502, 1506, 1513, 1524, 1589, 1629, 1648, 2996, 3034, 3038, 3042, 3044, 3048, 3051, 3085, 3103, 3106, 3107, 3115, 3172, 3203, 3229, 3261, 3268, 3662
Zero-point energy: 8.743 eV
Entropy at 298.15 K (vibrations below 60 cm^-1 counted as 60): 558.4 J/(mol K)
Rotational constants (GHz): 0.584, 0.136, 0.118

c1ncc(/N=N/c2ccc3c(c2)[C@H]2CCC[C@@H]2SCC3)[nH]1, C16H18N4S:

Vibrational wavenumbers, cm⁻¹: 25, 33, 54, 73, 82, 108, 127, 154, 182, 210, 250, 264, 291, 296, 320, 352, 358, 373, 422, 462, 486, 510, 542, 567, 587, 596, 613, 657, 674, 683, 688, 720, 737, 770, 793, 845, 846, 857, 868, 870, 904, 919, 926, 928, 936, 944, 950, 970, 977, 1017, 1032, 1035, 1050, 1083, 1092, 1099, 1124, 1143, 1144, 1174, 1177, 1191, 1206, 1230, 1244, 1255, 1267, 1270, 1288, 1293, 1308, 1318, 1322, 1326, 1340, 1344, 1351, 1367, 1375, 1392, 1436, 1443, 1464, 1482, 1491, 1493, 1497, 1505, 1514, 1524, 1589, 1628, 1647, 3016, 3036, 3037, 3041, 3046, 3049, 3059, 3083, 3099, 3099, 3102, 3115, 3175, 3202, 3226, 3261, 3268, 3662
Zero-point energy: 8.738 eV
Entropy at 298.15 K (vibrations below 60 cm^-1 counted as 60): 562.6 J/(mol K)
Rotational constants (GHz): 0.615, 0.129, 0.111

Nc1ccc2cccc(C(=O)[C@]34CCC[C@@H]3c3ncncc34)c2c1, C20H17N3O:

Vibrational wavenumbers, cm⁻¹: 18, 36, 62, 82, 105, 125, 138, 157, 175, 192, 228, 237, 274, 300, 316, 320, 343, 379, 396, 412, 436, 442, 455, 492, 517, 539, 545, 556, 594, 610, 655, 659, 672, 678, 718, 736, 750, 760, 765, 778, 801, 812, 842, 846, 859, 881, 890, 916, 934, 938, 946, 958, 971, 972, 988, 996, 1010, 1026, 1049, 1087, 1096, 1109, 1123, 1147, 1167, 1174, 1184, 1195, 1202, 1218, 1238, 1242, 1243, 1266, 1281, 1283, 1300, 1305, 1314, 1326, 1338, 1369, 1396, 1406, 1416, 1424, 1451, 1488, 1490, 1501, 1507, 1519, 1558, 1615, 1622, 1626, 1640, 1660, 1680, 1724, 2994, 3061, 3069, 3092, 3111, 3132, 3156, 3171, 3175, 3176, 3189, 3189, 3193, 3208, 3227, 3570, 3675
Zero-point energy: 8.964 eV
Entropy at 298.15 K (vibrations below 60 cm^-1 counted as 60): 575.6 J/(mol K)
Rotational constants (GHz): 0.434, 0.164, 0.151